Calculated bond dissociation enthalpies of CS(=O)(=O)C=CC(=O)O (gas phase, 298.15 K, ±0.5 kcal/mol):

| bond | radicals formed | bond dissociation enthalpy (kcal/mol) |
| --- | --- | --- |
| C-S | [CH3] + O=C(O)C=C[S](=O)=O | 72.7 |
| C-S | C[S](=O)=O + [CH]=CC(=O)O | 79.1 |
| C-C | [CH]=CS(C)(=O)=O + O=[C]O | 101.9 |
| C-O | CS(=O)(=O)C=C[C]=O + [OH] | 103.8 |
| C-H | [CH2]S(=O)(=O)C=CC(=O)O + [H] | 104.3 |
| C-H | CS(=O)(=O)C=[C]C(=O)O + [H] | 111.0 |
| O-H | CS(=O)(=O)C=CC([O])=O + [H] | 111.1 |
| C-H | CS(=O)(=O)[C]=CC(=O)O + [H] | 113.1 |